# Computed conformers of C#C[C@@H](CO)CC(=O)OC (gas phase, atoms numbered as in the SMILES, hydrogens last, from a machine-learned potential, ±0.4 kJ/mol)

| conformer | shape | energy above the lowest (kJ/mol) |
| --- | --- | --- |
| 1 | C2-C3-C4-O5 60°; C3-C4-O5-H15 -62°; C2-C3-C6-C7 167°; C3-C6-C7-O8 -14°; C6-C7-O9-C10 179° | 0.00 |
| 2 | C2-C3-C4-O5 172°; C3-C4-O5-H15 -82°; C2-C3-C6-C7 -72°; C3-C6-C7-O8 -72°; C6-C7-O9-C10 -179°; hydrogen bond O5-H···O8 2.09 Å | 0.02 |
| 3 | C2-C3-C4-O5 61°; C3-C4-O5-H15 -61°; C2-C3-C6-C7 66°; C3-C6-C7-O8 34°; C6-C7-O9-C10 -178° | 3.88 |
| 4 | C2-C3-C4-O5 -149°; C3-C4-O5-H15 -52°; C2-C3-C6-C7 173°; C3-C6-C7-O8 12°; C6-C7-O9-C10 -178°; hydrogen bond O5-H···O8 1.86 Å | 5.07 |
| 5 | C2-C3-C4-O5 -58°; C3-C4-O5-H15 57°; C2-C3-C6-C7 68°; C3-C6-C7-O8 34°; C6-C7-O9-C10 -178° | 5.31 |